Vibrations, computed (isolated molecules, harmonic)

C[C@H](Oc1cncnn1)S(N)(=O)=O, C5H8N4O3S

Harmonic vibrations (cm^-1): 39, 46, 57, 157, 169, 201, 213, 231, 277, 288, 320, 397, 406, 426, 488, 517, 545, 554, 596, 627, 674, 741, 770, 843, 908, 923, 947, 984, 1042, 1043, 1085, 1092, 1126, 1156, 1181, 1198, 1234, 1319, 1328, 1354, 1414, 1417, 1419, 1450, 1497, 1503, 1571, 1587, 1618, 3061, 3125, 3149, 3156, 3188, 3220, 3543, 3662
Zero-point energy: 401.3 kJ/mol
Entropy at 298.15 K (vibrations below 60 cm^-1 counted as 60): 461.2 J/(mol K)
Rotational constants (GHz): 1.589, 0.441, 0.420

C[C@H](Oc1cnnc(S(=O)(=O)c2ccncc2)n1)OC(F)(F)F, C11H9F3N4O4S

Harmonic vibrations (cm^-1): 9, 20, 30, 40, 46, 51, 88, 106, 142, 168, 175, 188, 207, 236, 241, 281, 295, 313, 322, 343, 378, 419, 424, 445, 463, 482, 493, 540, 548, 607, 610, 638, 656, 670, 671, 695, 729, 743, 755, 794, 833, 859, 891, 896, 931, 976, 988, 1002, 1003, 1007, 1012, 1077, 1088, 1097, 1099, 1126, 1137, 1181, 1202, 1204, 1226, 1236, 1253, 1272, 1312, 1319, 1348, 1372, 1395, 1412, 1421, 1434, 1444, 1451, 1494, 1500, 1514, 1587, 1594, 1610, 1621, 3067, 3139, 3159, 3163, 3184, 3187, 3213, 3214, 3222
Zero-point energy: 562.5 kJ/mol
Entropy at 298.15 K (vibrations below 60 cm^-1 counted as 60): 614.6 J/(mol K)
Rotational constants (GHz): 0.323, 0.225, 0.164

C[C@H](Oc1cscn1)[C@H]1C[C@H]([C@@H](N)O)[C@H](C(N)=O)[C@@H]1N(C)C, C14H24N4O3S

Harmonic vibrations (cm^-1): 16, 31, 37, 47, 77, 96, 115, 122, 138, 147, 158, 176, 201, 210, 220, 247, 254, 267, 287, 299, 310, 319, 346, 372, 381, 402, 408, 466, 474, 489, 506, 514, 538, 561, 578, 618, 628, 658, 667, 670, 713, 720, 736, 765, 776, 810, 814, 852, 885, 889, 897, 899, 917, 938, 953, 985, 1001, 1022, 1026, 1059, 1068, 1080, 1091, 1100, 1117, 1127, 1150, 1157, 1164, 1173, 1183, 1192, 1197, 1225, 1245, 1266, 1267, 1278, 1286, 1304, 1309, 1318, 1348, 1358, 1361, 1363, 1374, 1386, 1389, 1401, 1410, 1418, 1427, 1445, 1445, 1466, 1476, 1493, 1499, 1499, 1503, 1507, 1513, 1521, 1573, 1627, 1669, 1726, 2929, 2957, 2964, 3022, 3038, 3044, 3048, 3060, 3088, 3091, 3094, 3100, 3123, 3133, 3135, 3138, 3140, 3236, 3274, 3421, 3496, 3582, 3651, 3679
Zero-point energy: 1026.7 kJ/mol
Entropy at 298.15 K (vibrations below 60 cm^-1 counted as 60): 643.1 J/(mol K)
Rotational constants (GHz): 0.387, 0.162, 0.136

C[C@H](Oc1cscn1)[C@H]1C[C@@H]([C@@H](N)O)[C@H](C(N)=O)[C@@H]1N(C)C, C14H24N4O3S

Harmonic vibrations (cm^-1): 25, 33, 43, 57, 67, 75, 106, 116, 139, 159, 168, 186, 210, 216, 225, 239, 270, 275, 283, 290, 306, 325, 338, 356, 371, 382, 406, 446, 474, 492, 500, 503, 529, 577, 582, 611, 635, 647, 670, 700, 712, 714, 732, 762, 792, 815, 836, 848, 874, 882, 890, 898, 920, 931, 959, 967, 1004, 1012, 1039, 1046, 1064, 1075, 1093, 1100, 1117, 1128, 1146, 1156, 1164, 1180, 1187, 1191, 1204, 1218, 1229, 1269, 1278, 1281, 1293, 1300, 1317, 1342, 1350, 1357, 1358, 1377, 1381, 1383, 1391, 1415, 1422, 1429, 1435, 1444, 1448, 1450, 1477, 1491, 1496, 1503, 1508, 1516, 1519, 1524, 1572, 1617, 1673, 1720, 2979, 2984, 3039, 3041, 3052, 3059, 3066, 3067, 3076, 3079, 3085, 3092, 3111, 3126, 3130, 3136, 3138, 3237, 3274, 3400, 3505, 3588, 3680, 3698
Zero-point energy: 1028.2 kJ/mol
Entropy at 298.15 K (vibrations below 60 cm^-1 counted as 60): 645.5 J/(mol K)
Rotational constants (GHz): 0.492, 0.148, 0.133

C[C@H](Oc1nc(C(F)F)no1)C1Cc2cnncc2C1, C12H12F2N4O2

Harmonic vibrations (cm^-1): 18, 26, 39, 61, 81, 96, 117, 154, 164, 197, 221, 244, 251, 276, 310, 372, 403, 406, 446, 464, 495, 504, 549, 563, 596, 610, 670, 737, 758, 766, 788, 809, 842, 866, 893, 904, 908, 915, 945, 962, 995, 997, 1015, 1029, 1050, 1073, 1095, 1123, 1153, 1155, 1158, 1164, 1171, 1198, 1238, 1249, 1256, 1297, 1316, 1330, 1360, 1370, 1374, 1379, 1384, 1397, 1404, 1422, 1477, 1484, 1493, 1498, 1504, 1510, 1603, 1606, 1630, 1648, 3044, 3048, 3050, 3053, 3083, 3104, 3107, 3126, 3132, 3143, 3184, 3185
Zero-point energy: 635.8 kJ/mol
Entropy at 298.15 K (vibrations below 60 cm^-1 counted as 60): 556.0 J/(mol K)
Rotational constants (GHz): 0.962, 0.129, 0.125

C[C@H](Oc1nc([P@](C)CC(F)F)ns1)C(F)F, C8H11F4N2OPS

Harmonic vibrations (cm^-1): 17, 36, 43, 54, 56, 73, 93, 124, 144, 179, 190, 207, 218, 237, 259, 270, 294, 306, 324, 383, 405, 413, 469, 515, 544, 565, 620, 629, 692, 695, 708, 774, 792, 811, 822, 869, 910, 927, 947, 974, 1019, 1032, 1089, 1106, 1134, 1140, 1162, 1211, 1233, 1267, 1272, 1278, 1332, 1348, 1376, 1398, 1405, 1413, 1416, 1440, 1447, 1453, 1467, 1475, 1504, 1509, 1541, 3050, 3064, 3065, 3094, 3114, 3118, 3130, 3139, 3149, 3151, 3158
Zero-point energy: 522.1 kJ/mol
Entropy at 298.15 K (vibrations below 60 cm^-1 counted as 60): 585.7 J/(mol K)
Rotational constants (GHz): 0.812, 0.158, 0.146